## Conformers, calculated (isolated molecules, atoms numbered as in the SMILES, hydrogens last, ±0.4 kJ/mol)

### C[C@H](OB(O)NS(=O)(=O)c1nnno1)[C@H](NC(F)(F)F)[N+](=O)[O-]

| conformer | shape | relative energy (kJ/mol) |
| --- | --- | --- |
| 1 | C1-C2-O3-B4 168°; C2-O3-B4-O5 -10°; O3-B4-O5-H28 -176°; O3-B4-N6-S7 -162°; B4-N6-S7-O8 -173°; hydrogen bond O5-H···O9 1.97 Å; hydrogen bond N16-H···O5 2.11 Å | 0.0 |
| 2 | C1-C2-O3-B4 83°; C2-O3-B4-O5 0°; O3-B4-O5-H28 175°; O3-B4-N6-S7 174°; B4-N6-S7-O8 158°; hydrogen bond O5-H···O9 1.99 Å | 5.7 |
| 3 | C1-C2-O3-B4 130°; C2-O3-B4-O5 20°; O3-B4-O5-H28 19°; O3-B4-N6-S7 178°; B4-N6-S7-O8 -178°; hydrogen bond O5-H···O23 2.07 Å | 24.1 |
| 4 | C1-C2-O3-B4 163°; C2-O3-B4-O5 2°; O3-B4-O5-H28 -176°; O3-B4-N6-S7 6°; B4-N6-S7-O8 53° | 25.3 |
| 5 | C1-C2-O3-B4 109°; C2-O3-B4-O5 153°; O3-B4-O5-H28 -8°; O3-B4-N6-S7 150°; B4-N6-S7-O8 32° | 32.8 |

### C[C@H](OB(O)NS(=O)(=O)c1nnno1)[C@@H](NC(F)(F)F)[N+](=O)[O-]

| conformer | shape | relative energy (kJ/mol) |
| --- | --- | --- |
| 1 | C1-C2-O3-B4 127°; C2-O3-B4-O5 -165°; O3-B4-O5-H28 5°; O3-B4-N6-S7 -174°; B4-N6-S7-O8 -180°; hydrogen bond N6-H···O23 2.15 Å | 0.0 |
| 2 | C1-C2-O3-B4 151°; C2-O3-B4-O5 17°; O3-B4-O5-H28 17°; O3-B4-N6-S7 -174°; B4-N6-S7-O8 -54°; hydrogen bond O5-H···N16 2.00 Å | 12.5 |
| 3 | C1-C2-O3-B4 -37°; C2-O3-B4-O5 21°; O3-B4-O5-H28 1°; O3-B4-N6-S7 6°; B4-N6-S7-O8 -45° | 13.0 |
| 4 | C1-C2-O3-B4 148°; C2-O3-B4-O5 -8°; O3-B4-O5-H28 5°; O3-B4-N6-S7 -20°; B4-N6-S7-O8 -168° | 18.0 |

### C[C@H](OB(O)c1ccoc1)c1cnsn1

| conformer | shape | relative energy (kJ/mol) |
| --- | --- | --- |
| 1 | C1-C2-O3-B4 89°; C2-O3-B4-O5 1°; O3-B4-O5-H20 180°; O3-B4-C6-C7 -175°; C1-C2-C11-C12 118° | 0.0 |
| 2 | C1-C2-O3-B4 161°; C2-O3-B4-O5 9°; O3-B4-O5-H20 14°; O3-B4-C6-C7 4°; C1-C2-C11-C12 33°; hydrogen bond O5-H···N15 2.07 Å | 1.0 |
| 3 | C1-C2-O3-B4 161°; C2-O3-B4-O5 9°; O3-B4-O5-H20 12°; O3-B4-C6-C7 -178°; C1-C2-C11-C12 35°; hydrogen bond O5-H···N15 2.08 Å | 1.1 |
| 4 | C1-C2-O3-B4 140°; C2-O3-B4-O5 4°; O3-B4-O5-H20 -177°; O3-B4-C6-C7 2°; C1-C2-C11-C12 174° | 5.3 |

### C[C@](OB(O)c1cnn[nH]1)(B(O)O)[C@H]1CNCc2[nH]nnc21

| conformer | shape | relative energy (kJ/mol) |
| --- | --- | --- |
| 1 | C1-C2-O3-B4 -49°; C2-O3-B4-O5 -6°; O3-B4-O5-H26 -176°; O3-B4-C6-C7 -174°; C1-C2-B11-O12 125°; hydrogen bond O13-H···N21 1.86 Å | 0.0 |
| 2 | C1-C2-O3-B4 -79°; C2-O3-B4-O5 2°; O3-B4-O5-H26 -177°; O3-B4-C6-C7 -175°; C1-C2-B11-O12 174° | 7.2 |
| 3 | C1-C2-O3-B4 -79°; C2-O3-B4-O5 2°; O3-B4-O5-H26 -177°; O3-B4-C6-C7 -173°; C1-C2-B11-O12 174° | 9.7 |
| 4 | C1-C2-O3-B4 56°; C2-O3-B4-O5 -21°; O3-B4-O5-H26 176°; O3-B4-C6-C7 154°; C1-C2-B11-O12 -102°; hydrogen bond N10-H···N21 2.12 Å | 12.4 |

### C[C@](OB(O)c1cnn[nH]1)(B(O)O)[C@@H]1CNCc2[nH]nnc21

| conformer | shape | relative energy (kJ/mol) |
| --- | --- | --- |
| 1 | C1-C2-O3-B4 -148°; C2-O3-B4-O5 -4°; O3-B4-O5-H26 -23°; O3-B4-C6-C7 -1°; C1-C2-B11-O12 -71°; hydrogen bond O5-H···N21 1.91 Å; hydrogen bond O13-H···O5 2.15 Å | 0.0 |
| 2 | C1-C2-O3-B4 -175°; C2-O3-B4-O5 18°; O3-B4-O5-H26 -177°; O3-B4-C6-C7 -149°; C1-C2-B11-O12 -102°; hydrogen bond N10-H···N21 2.13 Å | 5.6 |

### C[C@H](OB(O/C=N/O)c1cccc(OC(F)(F)F)n1)[N+](=O)[O-]

| conformer | shape | relative energy (kJ/mol) |
| --- | --- | --- |
| 1 | C1-C2-O3-B4 174°; C2-O3-B4-O5 -15°; O3-B4-O5-C6 174°; B4-O5-C6-N7 -176°; C6-N7-O8-H28 -179° | 0.0 |
| 2 | C1-C2-O3-B4 -172°; C2-O3-B4-O5 -8°; O3-B4-O5-C6 -7°; B4-O5-C6-N7 -47°; C6-N7-O8-H28 178° | 16.1 |
| 3 | C1-C2-O3-B4 -174°; C2-O3-B4-O5 -8°; O3-B4-O5-C6 -9°; B4-O5-C6-N7 -45°; C6-N7-O8-H28 176° | 17.8 |